# Conformers of O=C1NC(=O)[C@H](c2ccc(Cl)cc2)[C@H]1CCl, calculated (gas phase, atoms numbered as in the SMILES, hydrogens last, ±0.4 kJ/mol)

| conformer | shape | ΔE (kJ/mol) |
| --- | --- | --- |
| 1 | C4-C6-C7-C8 140°; C6-C14-C15-Cl16 56° | 0.0 |
| 2 | C4-C6-C7-C8 130°; C6-C14-C15-Cl16 -63° | 4.3 |
| 3 | C4-C6-C7-C8 -49°; C6-C14-C15-Cl16 -164° | 15.8 |
| 4 | C4-C6-C7-C8 97°; C6-C14-C15-Cl16 -180° | 17.5 |